# Computed geometry and vibrations (gas phase, Å, at the energy minimum)

## C1C[C@H]2SCN[C@@H]2CS1, C6H11NS2

20
C1C[C@H]2SCN[C@@H]2CS1
C -0.14 -0.57 -0.57
H 2.48 2.26 0.45
H 2.08 0.94 1.55
S -2.22 0.64 0.51
C 0.39 1.69 0.44
H 1.44 -1.62 0.45
C -0.42 0.41 0.56
H 0.18 2.16 -0.52
H 0.11 2.40 1.22
N -1.16 -1.61 -0.52
C 1.87 1.36 0.57
H -0.16 -0.07 1.51
S 2.47 0.23 -0.71
H -2.74 -0.64 -1.47
H 1.46 -1.82 -1.30
C -2.43 -0.93 -0.47
H -1.04 -2.14 0.34
H -0.26 -0.04 -1.52
H -3.20 -1.55 -0.01
C 1.27 -1.11 -0.50

Harmonic vibrations (cm^-1): 101, 135, 234, 255, 277, 335, 354, 415, 477, 493, 571, 681, 696, 772, 773, 810, 849, 899, 936, 964, 999, 1038, 1064, 1081, 1115, 1138, 1165, 1184, 1195, 1231, 1262, 1288, 1293, 1315, 1332, 1360, 1381, 1391, 1470, 1476, 1480, 1490, 1508, 3006, 3030, 3041, 3042, 3044, 3083, 3093, 3110, 3115, 3150, 3489
Zero-point energy: 4.618 eV
Entropy at 298.15 K (vibrations below 60 cm^-1 counted as 60): 377.7 J/(mol K)
Rotational constants (GHz): 2.363, 0.875, 0.674

## C1C[C@H]2SCO[C@H]2N1, C5H9NOS

17
C1C[C@H]2SCO[C@H]2N1
H -0.10 0.28 2.05
C -1.11 -1.14 -0.71
H 2.77 1.11 -0.97
C -0.33 0.93 -0.03
C 1.95 1.20 -0.27
H 2.02 2.13 0.30
H -0.60 1.90 0.39
O 0.74 1.13 -0.97
H -1.45 -1.50 1.38
H -1.66 0.70 -1.55
C 0.14 -0.08 1.05
H -0.32 -1.36 -1.44
H 0.03 -2.26 0.79
C -0.61 -1.38 0.71
H -1.99 -1.72 -0.95
N -1.44 0.29 -0.65
S 1.94 -0.22 0.88

Harmonic vibrations (cm^-1): 64, 187, 277, 331, 441, 459, 555, 609, 691, 740, 774, 836, 869, 920, 953, 958, 986, 1010, 1074, 1090, 1096, 1168, 1199, 1227, 1242, 1250, 1278, 1317, 1323, 1346, 1366, 1402, 1449, 1487, 1509, 1525, 3020, 3024, 3053, 3070, 3109, 3113, 3132, 3141, 3560
Zero-point energy: 3.920 eV
Entropy at 298.15 K (vibrations below 60 cm^-1 counted as 60): 347.2 J/(mol K)
Rotational constants (GHz): 3.030, 1.769, 1.309

## C1C[C@H]2SCO[C@@H]2N1, C5H9NOS

17
C1C[C@H]2SCO[C@@H]2N1
C 0.23 0.97 1.68
C -0.64 -1.53 -1.90
H 1.03 0.90 2.42
H 0.71 2.49 0.16
H -0.08 -1.04 2.12
S 0.11 0.15 -2.31
H -1.50 -1.72 -2.53
C -0.16 0.62 -0.59
H 0.14 -2.28 -2.07
H -1.17 1.01 -0.49
O -1.06 -1.53 -0.56
N -0.42 -0.36 1.47
C 0.77 1.42 0.29
H 1.81 1.11 0.15
C -0.13 -0.71 0.11
H -0.50 1.68 2.05
H 0.87 -1.17 -0.01

Harmonic vibrations (cm^-1): 107, 147, 224, 319, 372, 482, 500, 582, 596, 706, 789, 848, 886, 921, 944, 989, 1007, 1051, 1070, 1120, 1136, 1186, 1198, 1210, 1236, 1263, 1296, 1324, 1335, 1363, 1396, 1430, 1449, 1506, 1515, 1532, 2921, 3047, 3053, 3062, 3072, 3095, 3136, 3148, 3570
Zero-point energy: 3.914 eV
Entropy at 298.15 K (vibrations below 60 cm^-1 counted as 60): 349.2 J/(mol K)
Rotational constants (GHz): 3.272, 1.596, 1.136

## C1C[C@@H]2SCOC[C@H]2S1, C6H10OS2

19
C1C[C@@H]2SCOC[C@H]2S1
H 0.08 -0.69 1.14
H -1.39 -1.65 -0.56
H -1.74 -0.78 -2.07
C -0.54 0.33 -0.64
C -0.79 1.79 1.57
H 1.26 1.28 2.09
C 1.13 -1.96 -1.11
H -0.10 0.98 -1.39
C 0.64 1.37 1.20
H -1.10 1.33 2.50
S -1.89 1.19 0.22
H -0.89 2.87 1.66
O 0.12 -1.56 -1.98
C -0.98 -0.96 -1.31
S 2.00 -0.59 -0.28
C 0.49 0.06 0.45
H 1.88 -2.49 -1.70
H 1.09 2.11 0.54
H 0.73 -2.62 -0.34

Harmonic vibrations (cm^-1): 94, 158, 184, 269, 315, 347, 357, 389, 446, 509, 555, 691, 717, 791, 840, 854, 922, 944, 962, 981, 995, 1063, 1079, 1129, 1144, 1172, 1185, 1226, 1236, 1282, 1295, 1303, 1326, 1338, 1362, 1379, 1402, 1477, 1493, 1504, 1507, 3003, 3009, 3016, 3056, 3070, 3076, 3110, 3123, 3136, 3142
Zero-point energy: 4.275 eV
Entropy at 298.15 K (vibrations below 60 cm^-1 counted as 60): 376.4 J/(mol K)
Rotational constants (GHz): 2.097, 1.003, 0.714

## C1C[C@H]2SCSC[C@H]2N1, C6H11NS2

20
C1C[C@H]2SCSC[C@H]2N1
H -0.94 -2.33 -0.64
H -1.51 1.34 -1.63
H 1.51 -1.46 1.62
C -2.16 1.12 -0.79
C 1.17 0.97 -0.03
H -0.29 -0.92 -1.45
H 0.30 0.81 1.93
H -0.74 -1.29 1.55
N 1.18 -1.36 0.67
H -3.10 1.66 -0.92
H 1.74 1.83 0.33
H 2.19 -0.67 -1.05
S -1.45 1.73 0.75
H 2.94 -0.23 0.48
C 1.99 -0.34 -0.03
C -0.20 -0.85 0.71
C -0.01 0.66 0.90
H 0.82 1.21 -1.03
S -2.56 -0.63 -0.77
C -0.88 -1.25 -0.59

Harmonic vibrations (cm^-1): 103, 128, 168, 252, 282, 319, 332, 366, 453, 584, 688, 699, 752, 773, 785, 802, 840, 849, 901, 933, 964, 967, 1031, 1063, 1106, 1118, 1152, 1179, 1205, 1235, 1246, 1264, 1287, 1297, 1319, 1330, 1370, 1379, 1437, 1459, 1468, 1503, 1527, 3044, 3048, 3052, 3058, 3069, 3093, 3103, 3119, 3125, 3129, 3533
Zero-point energy: 4.605 eV
Entropy at 298.15 K (vibrations below 60 cm^-1 counted as 60): 380.5 J/(mol K)
Rotational constants (GHz): 1.843, 1.086, 0.800

## C1C[C@H]2SCSC[C@@H]2N1, C6H11NS2

20
C1C[C@H]2SCSC[C@@H]2N1
H 0.19 -2.50 1.64
C -0.22 -2.66 0.64
H -0.14 0.02 1.47
H 0.02 -0.11 -1.55
H -0.24 3.10 0.39
S -1.60 -1.52 0.38
H -0.63 -3.67 0.59
H 2.02 -0.73 0.66
N 0.86 1.49 -0.39
C -1.43 1.26 0.26
H 2.42 -0.71 -1.06
H -1.92 1.61 1.16
H -0.71 2.66 -1.25
C 1.61 -0.87 -0.34
C -0.39 2.26 -0.29
C -0.62 -0.01 0.49
S 1.10 -2.59 -0.58
C 0.47 0.09 -0.57
H 1.44 1.81 -1.15
H -2.21 1.07 -0.49

Harmonic vibrations (cm^-1): 45, 124, 176, 256, 280, 302, 319, 367, 445, 543, 605, 680, 746, 782, 786, 810, 830, 865, 922, 948, 988, 1030, 1057, 1090, 1110, 1153, 1166, 1185, 1211, 1218, 1245, 1259, 1273, 1296, 1320, 1344, 1383, 1395, 1434, 1443, 1471, 1503, 1537, 2968, 3018, 3038, 3046, 3051, 3065, 3086, 3106, 3126, 3130, 3546
Zero-point energy: 4.595 eV
Entropy at 298.15 K (vibrations below 60 cm^-1 counted as 60): 386.4 J/(mol K)
Rotational constants (GHz): 1.997, 1.015, 0.712